# Calculated acidities (gas phase, 298.15 K, from a machine-learned potential, ±2 kJ/mol)

## O=C(O)C(Cc1ccncc1)c1ccccc1

ion formed                     atom  deprotonation enthalpy (kJ/mol)
O=C([O-])C(Cc1ccncc1)c1ccccc1  O     1399
O=C(O)[C-](Cc1ccncc1)c1ccccc1  C     1444

## O=C(O)C(Cl)CB(O)O

ion formed            atom  deprotonation enthalpy (kJ/mol)
O=C([O-])C(Cl)CB(O)O  O     1346
O=C(O)[C-](Cl)CB(O)O  C     1447
O=C(O)C(Cl)CB([O-])O  O     1459

## O=C(O)C(Cl)CC(F)(F)F

ion formed               atom  deprotonation enthalpy (kJ/mol)
O=C([O-])C(Cl)CC(F)(F)F  O     1372
O=C(O)[C-](Cl)CC(F)(F)F  C     1455

## O=C(O)C(S)Cc1cccs1

ion formed             atom  deprotonation enthalpy (kJ/mol)
O=C(O)C([S-])Cc1cccs1  S     1376
O=C([O-])C(S)Cc1cccs1  O     1390
O=C(O)[C-](S)Cc1cccs1  C     1467